Reaction energies, calculated (isolated molecules, 298.15 K, ±0.03 eV)

reaction	type	ΔH (eV)	Gibbs energy of reaction (eV)
CC(=O)NC(O)C(O)CF + O → CC(=O)O + NC(O)C(O)CF	hydrolysis of the C(=O)-N bond	0.214	0.121
CC(=O)NC(O)C(O)CF + ClCl → CC(=O)NC(O)C(O)(Cl)CF + Cl	chlorination of a saturated carbon	-1.351	-1.331
CC(=O)OC(O)C(C)O → CC=C(O)OC(C)=O + O	loss of water	0.617	0.107
CC(=O)OC(O)C(C)O + C → CC + CC(O)C(O)OC=O	exchange of groups with methane	0.459	0.452
CC(=O)OCC(O)C(O)C#N + C → CC#N + CC(=O)OCC(O)CO	exchange of groups with methane	0.018	-0.076
CC(=O)OCC(O)C(O)C#N + ClCl → CC(=O)OCC(O)C(O)(Cl)C#N + Cl	chlorination of a saturated carbon	-1.159	-1.172
CC(=O)OCC(O)CO → CC(=O)OCC(O)C=O + [H][H]	loss of hydrogen from the alcohol	0.936	0.501
CC(=O)OCC(O)CO → CC(=O)OCC(=O)CO + [H][H]	loss of hydrogen from the alcohol	0.824	0.397
CC(C)C(O)C(C)O + C → CC(C)C(C)O + CCO	exchange of groups with methane	0.331	0.210
CC(C)C(O)C(C)O + ClCl → CC(C)C(O)C(O)CCl + Cl	chlorination of a saturated carbon	-1.278	-1.244
CC(C)C(O)C(O)CS(C)=O → CC(C)C(O)C(=O)CS(C)=O + [H][H]	loss of hydrogen from the alcohol	0.701	0.324
CC(C)C(O)C(O)CS(C)=O + C → CC(C)C + CS(=O)CC(O)CO	exchange of groups with methane	0.256	0.185
CC(C)C(O)C(O)Cc1ccncc1 → CC(C)C(=O)C(O)Cc1ccncc1 + [H][H]	loss of hydrogen from the alcohol	0.638	0.250
CC(C)C(O)C(O)Cc1ccncc1 → CC(C)C(O)=CCc1ccncc1 + O	loss of water	0.351	-0.170
CC(O)C(N)O + ClCl → CC(O)C(N)(O)Cl + Cl	chlorination of a saturated carbon	-1.492	-1.454
CC(O)C(N)O → CC(=O)C(N)O + [H][H]	loss of hydrogen from the alcohol	0.676	0.260